Reaction enthalpies from bond strengths (calculated, gas phase, 298.15 K, bond dissociation enthalpies in kJ/mol, from a machine-learned potential, ±2 kJ/mol):

O=C(O)C1CCOC1 + chlorine (ClCl) → O=C(O)C1COCC1Cl + hydrogen chloride (Cl): ΔH -121.5 kJ/mol
  broken: C-H in O=C(O)C1CCOC1 415.7, Cl-Cl in chlorine (ClCl) 242.0
  formed: C-Cl in O=C(O)C1COCC1Cl 348.1, H-Cl in hydrogen chloride (Cl) 431.1

O=CC1CC(Cl)CO1 + chloromethane (CCl) → CC1CC(Cl)CO1 + O=CCl: ΔH -33.3 kJ/mol
  broken: C-C in O=CC1CC(Cl)CO1 327.0, C-Cl in chloromethane (CCl) 349.7
  formed: C-C in CC1CC(Cl)CO1 362.9, C-Cl in O=CCl 347.1

O=CC1CC(O)CO1 + methane (C) → CC1COC(C=O)C1 + water (O): ΔH -30.1 kJ/mol
  broken: C-O in O=CC1CC(O)CO1 399.1, C-H in methane (C) 438.0
  formed: C-C in CC1COC(C=O)C1 370.8, O-H in water (O) 496.4

O=CC1COC(Br)C1 + hydrogen chloride (Cl) → O=CC1COC(Cl)C1 + hydrogen bromide (Br): ΔH 6.3 kJ/mol
  broken: C-Br in O=CC1COC(Br)C1 289.2, Cl-H in hydrogen chloride (Cl) 431.1
  formed: C-Cl in O=CC1COC(Cl)C1 349.3, Br-H in hydrogen bromide (Br) 364.7

O=CC1COC(C=O)C1 + hydrogen fluoride (F) → O=CF + O=CC1CCOC1: ΔH -1.5 kJ/mol
  broken: C-C in O=CC1COC(C=O)C1 325.9, F-H in hydrogen fluoride (F) 570.3
  formed: C-F in O=CF 504.0, C-H in O=CC1CCOC1 393.7

O=CC1COC(CO)C1 + ammonia (N) → NC1CC(C=O)CO1 + methanol (CO): ΔH 32.7 kJ/mol
  broken: C-C in O=CC1COC(CO)C1 358.3, N-H in ammonia (N) 448.6
  formed: C-N in NC1CC(C=O)CO1 372.6, C-H in methanol (CO) 401.6

O=CC1COC(O)C1 + hydrogen ([H][H]) → water (O) + O=CC1CCOC1: ΔH -38.6 kJ/mol
  broken: O-C in O=CC1COC(O)C1 416.1, H-H in hydrogen ([H][H]) 435.4
  formed: O-H in water (O) 496.4, C-H in O=CC1CCOC1 393.7

O=NOC1CC(O)CO1 + chloromethane (CCl) → COC1COC(ON=O)C1 + hydrogen chloride (Cl): ΔH 15.8 kJ/mol
  broken: O-H in O=NOC1CC(O)CO1 449.9, C-Cl in chloromethane (CCl) 349.7
  formed: O-C in COC1COC(ON=O)C1 352.7, H-Cl in hydrogen chloride (Cl) 431.1

O=[N+]([O-])C1CC(F)CO1 + hydrogen chloride (Cl) → FC1COC(Cl)C1 + O=[NH+][O-]: ΔH 35.8 kJ/mol
  broken: C-N in O=[N+]([O-])C1CC(F)CO1 247.3, Cl-H in hydrogen chloride (Cl) 431.1
  formed: C-Cl in FC1COC(Cl)C1 348.1, N-H in O=[NH+][O-] 294.5